**Electron affinities of radicals (calculated, gas phase, 298.15 K, from a machine-learned potential, ±0.5 kcal/mol)**

| radical | anion | electron affinity (kcal/mol) |
| --- | --- | --- |
| CC#CCOB([O])O | CC#CCOB([O-])O | 77.2 |